Computed effects of one substituent (gas phase, 298.15 K, ±0.5 kcal/mol)

Bond dissociation enthalpy

substituent: molecule | product | bond dissociation enthalpy (kcal/mol)
- acetamido: C#CCCC(=N)NC(C)=O | C#CC[CH2] + CC(=O)N[C]=N | 91.4
- cyclobutyl: C#CCCC(=N)C1CCC1 | C#CC[CH2] + N=[C]C1CCC1 | 89.6
- H: C#CCCC=N | C#CC[CH2] + [CH]=N | 89.5
- propynyl: C#CCCC(=N)C#CC | C#CC[CH2] + CC#C[C]=N | 86.6
- amino: C#CCCC(=N)N | C#CC[CH2] + N=[C]N | 90.5

Deprotonation enthalpy

substituent: molecule | product | deprotonation enthalpy (kcal/mol)
- acetyl: CCC(N)CC(C)=O | CCC(N)[CH-]C(C)=O | 362.7
- nitro: CCC(N)C[N+](=O)[O-] | CCC(N)[CH-][N+](=O)[O-] | 351.4
- carbamoyl: CCC(N)CC(N)=O | CCC(N)[CH-]C(N)=O | 372.7
- methoxycarbonyl: CCC(N)CC(=O)OC | CCC(N)[CH-]C(=O)OC | 369.0
- methylsulfonyl: CCC(N)CS(C)(=O)=O | CCC(N)[CH-]S(C)(=O)=O | 365.1